**Proton affinities of C=CC1CCCC(C=O)C1, computed (isolated molecules, 298.15 K, ±0.5 kcal/mol)**

ion formed            atom  proton affinity (kcal/mol)
C=CC1CCCC(C=[OH+])C1  O     192.8